Relaxed molecules: calculated positions (Å); atoms in the order of the SMILES, hydrogens last

Positions:
C1 -1.858 -0.909 -1.294
P2 -0.334 -1.287 -0.343
C3 0.594 -2.192 -1.643
C4 0.569 0.324 -0.472
C5 0.235 1.263 0.691
O6 -1.163 1.570 0.747
C7 0.999 2.514 0.538
N8 1.580 3.505 0.392
B9 0.593 0.590 2.108
O10 -0.322 0.560 3.099
O11 1.840 0.090 2.258
H12 -1.633 -0.419 -2.242
H13 -2.382 -1.842 -1.497
H14 -2.512 -0.274 -0.701
H15 0.658 -1.622 -2.571
H16 0.093 -3.138 -1.845
H17 1.601 -2.412 -1.290
H18 0.373 0.818 -1.429
H19 1.637 0.099 -0.426
H20 -1.396 2.105 -0.017
H21 -1.153 0.947 2.810
H22 1.979 -0.290 3.128

Bonds of each atom but hydrogen, with their lengths:
C1: P2 1.836, H12 1.091, H13 1.089, H14 1.087
P2: C1 1.836, C3 1.836, C4 1.851
C3: P2 1.836, H15 1.091, H16 1.089, H17 1.090
C4: P2 1.851, C5 1.532, H18 1.095, H19 1.092
C5: C4 1.532, O6 1.432, C7 1.474, B9 1.609
O6: C5 1.432, H20 0.961
C7: C5 1.474, N8 1.158
N8: C7 1.158
B9: C5 1.609, O10 1.349, O11 1.352
O10: B9 1.349, H21 0.961
O11: B9 1.352, H22 0.959

Triple bond: C7#N8

SMILES: CP(C)C[C@](O)(C#N)B(O)O


Positions:
C1 3.756 0.305 0.724
O2 2.445 0.068 0.200
C3 1.736 -0.817 0.896
O4 2.128 -1.384 1.888
C5 0.370 -1.069 0.343
N6 -0.015 -0.559 -0.750
C7 -1.365 -0.885 -1.177
C8 -2.176 0.393 -1.289
C9 -2.492 0.976 0.060
O10 -2.401 0.398 1.112
O11 -2.922 2.248 -0.036
H12 4.211 1.020 0.049
H13 4.326 -0.620 0.751
H14 3.691 0.711 1.730
H15 -0.241 -1.727 0.963
H16 -1.859 -1.587 -0.498
H17 -1.293 -1.341 -2.164
H18 -1.647 1.137 -1.881
H19 -3.128 0.199 -1.786
H20 -3.124 2.536 0.863

Bonds of each atom but hydrogen, with their lengths:
C1: O2 1.432, H12 1.083, H13 1.087, H14 1.087
O2: C1 1.432, C3 1.331
C3: O2 1.331, O4 1.208, C5 1.495
O4: C3 1.208
C5: C3 1.495, N6 1.266, H15 1.091
N6: C5 1.266, C7 1.453
C7: N6 1.453, C8 1.518, H16 1.094, H17 1.090
C8: C7 1.518, C9 1.503, H18 1.088, H19 1.091
C9: C8 1.503, O10 1.204, O11 1.346
O10: C9 1.204
O11: C9 1.346, H20 0.965

Double bonds: C3=O4, C5=N6, C9=O10

SMILES: COC(=O)/C=N/CCC(=O)O


Positions:
N1 -0.680 -2.518 -0.982
C2 -0.452 -1.308 -0.336
C3 0.300 -0.210 -0.810
C4 0.145 0.747 0.166
C5 0.711 2.115 0.289
F6 0.024 2.806 1.238
F7 2.008 2.069 0.696
N8 -0.647 0.218 1.116
N9 -1.026 -1.046 0.832
H10 0.141 -2.886 -1.436
H11 -1.082 -3.201 -0.360
H12 0.861 -0.131 -1.723
H13 0.678 2.679 -0.641
H14 -0.981 0.666 1.949

Bonds of each atom but hydrogen, with their lengths:
N1: C2 1.390, H10 1.008, H11 1.007
C2: N1 1.390, C3 1.413, N9 1.328
C3: C2 1.413, C4 1.376, H12 1.074
C4: C3 1.376, C5 1.486, N8 1.345
C5: C4 1.486, F6 1.360, F7 1.360, H13 1.088
F6: C5 1.360
F7: C5 1.360
N8: C4 1.345, N9 1.350, H14 1.003
N9: C2 1.328, N8 1.350

Aromatic bonds: C2:C3, C2:N9, C3:C4, C4:N8, N8:N9

SMILES: Nc1cc(C(F)F)[nH]n1


Positions:
C1 2.267 -2.425 -1.839
C2 1.617 -1.087 -1.521
C3 2.154 -0.482 -0.232
C4 1.543 0.875 0.115
N5 2.190 1.371 1.331
C6 0.054 0.774 0.344
C7 -0.448 0.159 1.490
C8 -1.818 0.027 1.679
C9 -2.726 0.506 0.735
C10 -4.209 0.388 0.954
C11 -2.220 1.121 -0.408
C12 -0.849 1.256 -0.600
H13 3.347 -2.318 -1.954
H14 1.873 -2.849 -2.761
H15 2.089 -3.142 -1.038
H16 0.536 -1.212 -1.437
H17 1.785 -0.389 -2.345
H18 1.975 -1.161 0.606
H19 3.239 -0.360 -0.314
H20 1.697 1.540 -0.746
H21 3.185 1.474 1.175
H22 1.828 2.285 1.572
H23 0.244 -0.210 2.235
H24 -2.189 -0.459 2.573
H25 -4.615 1.315 1.362
H26 -4.729 0.183 0.020
H27 -4.438 -0.412 1.656
H28 -2.906 1.499 -1.157
H29 -0.477 1.735 -1.497

Bonds of each atom but hydrogen, with their lengths:
C1: C2 1.521, H13 1.091, H14 1.089, H15 1.090
C2: C1 1.521, C3 1.522, H16 1.091, H17 1.093
C3: C2 1.522, C4 1.528, H18 1.093, H19 1.095
C4: C3 1.528, N5 1.464, C6 1.510, H20 1.099
N5: C4 1.464, H21 1.012, H22 1.012
C6: C4 1.510, C7 1.394, C12 1.392
C7: C6 1.394, C8 1.389, H23 1.082
C8: C7 1.389, C9 1.395, H24 1.083
C9: C8 1.395, C10 1.504, C11 1.393
C10: C9 1.504, H25 1.091, H26 1.088, H27 1.089
C11: C9 1.393, C12 1.391, H28 1.084
C12: C6 1.392, C11 1.391, H29 1.083

Aromatic bonds: C6:C7, C6:C12, C7:C8, C8:C9, C9:C11, C11:C12

SMILES: CCC[C@H](N)c1ccc(C)cc1


Positions:
C1 -1.075 -2.157 0.558
N2 0.031 -1.306 0.142
C3 1.175 -2.142 -0.199
C4 -0.362 -0.424 -0.956
C5 -1.444 0.555 -0.508
C6 -0.982 1.347 0.700
N7 0.314 1.984 0.418
N8 0.748 2.861 1.447
O9 0.129 2.808 2.495
O10 1.651 3.612 1.171
C11 1.341 1.268 -0.252
O12 2.505 1.354 0.032
C13 0.819 0.433 -1.397
H14 -1.897 -1.565 0.950
H15 -0.734 -2.816 1.352
H16 -1.455 -2.778 -0.268
H17 1.349 -2.841 0.616
H18 1.009 -2.721 -1.120
H19 2.074 -1.543 -0.314
H20 -0.723 -1.009 -1.818
H21 -2.374 0.051 -0.251
H22 -1.667 1.227 -1.338
H23 -1.688 2.137 0.935
H24 -0.886 0.698 1.569
H25 1.655 -0.142 -1.780
H26 0.487 1.110 -2.185

Bonds of each atom but hydrogen, with their lengths:
C1: N2 1.456, H14 1.086, H15 1.087, H16 1.101
N2: C1 1.456, C3 1.457, C4 1.462
C3: N2 1.457, H17 1.088, H18 1.100, H19 1.086
C4: N2 1.462, C5 1.526, C13 1.524, H20 1.103
C5: C4 1.526, C6 1.517, H21 1.089, H22 1.091
C6: C5 1.517, N7 1.471, H23 1.085, H24 1.089
N7: C6 1.471, N8 1.420, C11 1.420
N8: N7 1.420, O9 1.218, O10 1.206
O9: N8 1.218
O10: N8 1.206
C11: N7 1.420, O12 1.201, C13 1.510
O12: C11 1.201
C13: C4 1.524, C11 1.510, H25 1.085, H26 1.091

Double bonds: N8=O9, C11=O12

SMILES: CN(C)[C@H]1CCN([N+](=O)[O-])C(=O)C1


Positions:
O1 -1.156 3.677 -0.464
N2 -0.403 2.714 -0.543
O3 0.745 2.764 -0.970
C4 -0.961 1.467 -0.082
C5 -0.347 0.279 -0.159
O6 -1.037 -0.831 0.328
C7 -1.454 -0.836 1.617
F8 -1.771 -2.079 1.919
F9 -2.527 -0.074 1.815
F10 -0.506 -0.417 2.449
C11 0.936 -0.092 -0.749
C12 1.084 -1.473 -1.357
C13 1.769 -1.164 -0.073
H14 -1.946 1.596 0.326
H15 1.464 0.716 -1.221
H16 1.673 -1.522 -2.259
H17 0.227 -2.124 -1.321
H18 1.371 -1.606 0.825
H19 2.836 -0.998 -0.078

Bonds of each atom but hydrogen, with their lengths:
O1: N2 1.225
N2: O1 1.225, O3 1.226, C4 1.442
O3: N2 1.226
C4: N2 1.442, C5 1.340, H14 1.074
C5: C4 1.340, O6 1.395, C11 1.460
O6: C5 1.395, C7 1.355
C7: O6 1.355, F8 1.318, F9 1.331, F10 1.329
F8: C7 1.318
F9: C7 1.331
F10: C7 1.329
C11: C5 1.460, C12 1.516, C13 1.517, H15 1.074
C12: C11 1.516, C13 1.488, H16 1.078, H17 1.077
C13: C11 1.517, C12 1.488, H18 1.077, H19 1.080

Double bonds: O1=N2, C4=C5

SMILES: O=[N+]([O-])/C=C(/OC(F)(F)F)C1CC1